Electron affinities of radicals, calculated (isolated molecules, 298.15 K, from a machine-learned potential, ±2 kJ/mol)

radical: anion | electron affinity (kJ/mol)
- C#Cc1cnc(C[O])nc1: C#Cc1cnc(C[O-])nc1 | 217.4
- [C]#Cc1cnc(N(C)C)nc1: [C-]#Cc1cnc(N(C)C)nc1 | 300.1
- [C]#Cc1cnc(CO)nc1: [C-]#Cc1cnc(CO)nc1 | 363.7